Calculated positions (Å), relaxed molecules. Atoms in no particular order

atom x y z
C1 -0.884 1.213 -0.619
H2 -1.588 1.928 -0.190
H3 -0.398 -0.764 3.587
C4 -0.758 0.022 0.290
C5 -0.482 -0.899 2.520
H6 -0.695 1.184 2.093
C7 -0.536 -2.374 0.607
C8 0.457 1.918 -0.846
O9 0.986 0.583 -2.738
H10 -0.779 -1.418 -1.295
H11 -1.284 0.898 -1.581
C12 -0.699 -1.272 -0.225
H13 2.426 1.583 -1.623
H14 1.650 0.038 -3.160
H15 0.852 2.274 0.109
Cl16 -0.211 -3.537 3.025
C17 1.497 1.024 -1.484
H18 0.303 2.790 -1.483
H19 1.707 0.169 -0.836
C20 -0.647 0.189 1.671
C21 -0.425 -2.175 1.976
H22 -0.492 -3.375 0.204

Bonds of each atom but hydrogen, with their lengths:
C1: H2 1.091, C4 1.504, C8 1.532, H11 1.088
C4: C1 1.504, C12 1.394, C20 1.395
C5: H3 1.079, C20 1.390, C21 1.388
C7: C12 1.390, C21 1.388, H22 1.080
C8: C1 1.532, H15 1.093, C17 1.513, H18 1.091
O9: H14 0.957, C17 1.424
C12: C4 1.394, C7 1.390, H10 1.083
Cl16: C21 1.732
C17: C8 1.513, O9 1.424, H13 1.093, H19 1.093
C20: C4 1.395, C5 1.390, H6 1.082
C21: C5 1.388, C7 1.388, Cl16 1.732

Aromatic bonds: C4:C12, C4:C20, C5:C20, C5:C21, C7:C12, C7:C21

SMILES: OCCCc1ccc(Cl)cc1

Atoms in the order of the SMILES: O9, C17, C8, C1, C4, C12, C7, C21, Cl16, C5, C20

---

atom x y z
O1 2.582 -0.463 0.289
H2 -2.898 -1.966 -0.437
H3 2.386 0.563 -1.928
H4 2.853 1.886 -0.222
C5 0.028 3.876 -0.721
C6 2.184 2.733 -0.189
H7 0.451 4.694 -0.142
H8 -3.623 -3.562 1.218
H9 -0.480 -3.102 2.915
C10 1.517 -0.468 -0.302
H11 0.933 -0.350 -2.375
C12 0.980 2.721 -0.775
C13 -1.819 -2.628 1.299
C14 0.472 -1.881 1.437
O15 -0.589 1.550 -2.065
C16 1.380 0.291 -1.619
C17 0.501 1.531 -1.525
C18 -0.589 -2.583 1.971
C19 0.345 -1.201 0.220
C20 -1.951 -1.947 0.086
H21 -0.916 3.572 -0.271
H22 2.515 3.605 0.360
H23 1.421 -1.845 1.951
H24 -2.674 -4.007 2.524
H25 -0.205 4.230 -1.724
N26 -2.899 -3.288 1.858
H27 -1.019 -0.718 -1.381
C28 -0.883 -1.245 -0.447

Bonds of each atom but hydrogen, with their lengths:
O1: C10 1.218
C5: H7 1.088, C12 1.498, H21 1.089, H25 1.089
C6: H4 1.080, C12 1.339, H22 1.082
C10: O1 1.218, C16 1.526, C19 1.478
C12: C5 1.498, C6 1.339, C17 1.486
C13: C18 1.402, C20 1.397, N26 1.384
C14: C18 1.380, C19 1.400, H23 1.080
O15: C17 1.217
C16: H3 1.087, C10 1.526, H11 1.087, C17 1.523
C17: C12 1.486, O15 1.217, C16 1.523
C18: H9 1.083, C13 1.402, C14 1.380
C19: C10 1.478, C14 1.400, C28 1.398
C20: H2 1.082, C13 1.397, C28 1.385
N26: H8 1.004, C13 1.384, H24 1.006
C28: C19 1.398, C20 1.385, H27 1.081

Double bonds: O1=C10, C6=C12, O15=C17
Aromatic bonds: C13:C18, C13:C20, C14:C18, C14:C19, C19:C28, C20:C28

SMILES: C=C(C)C(=O)CC(=O)c1ccc(N)cc1

Atoms in the order of the SMILES: C6, C12, C5, C17, O15, C16, C10, O1, C19, C28, C20, C13, N26, C18, C14

---

atom x y z
N1 3.307 4.617 1.722
H2 -1.112 -0.355 1.146
C3 2.459 3.976 1.260
H4 1.530 -4.303 1.304
C5 0.065 -2.770 0.977
C6 0.186 3.772 0.373
C7 -1.748 0.857 -1.005
H8 0.775 0.006 -0.297
H9 -1.767 3.454 -0.443
H10 0.035 4.825 0.555
C11 0.601 1.053 -0.093
H12 -1.190 -2.085 -2.074
C13 1.410 3.182 0.690
N14 1.028 -4.211 -0.687
C15 -1.641 -1.007 0.445
C16 0.272 -3.588 -1.592
H17 -2.258 1.360 -1.825
H18 -2.484 -1.448 0.980
C19 -0.634 1.631 -0.400
N20 -2.200 -0.290 -0.688
C21 -0.605 -2.549 -1.294
C22 0.911 -3.793 0.577
H23 2.579 1.380 0.677
C24 -0.718 -2.123 0.023
H25 0.024 -2.478 2.018
C26 1.621 1.823 0.446
C27 -0.821 2.998 -0.183
H28 0.373 -3.934 -2.613

Bonds of each atom but hydrogen, with their lengths:
N1: C3 1.159
C3: N1 1.159, C13 1.434
C5: C22 1.386, C24 1.393, H25 1.082
C6: H10 1.079, C13 1.395, C27 1.386
C7: H17 1.089, C19 1.485, N20 1.273
C11: H8 1.081, C19 1.398, C26 1.387
C13: C3 1.434, C6 1.395, C26 1.397
N14: C16 1.334, C22 1.336
C15: H2 1.094, H18 1.091, N20 1.453, C24 1.508
C16: N14 1.334, C21 1.392, H28 1.083
C19: C7 1.485, C11 1.398, C27 1.397
N20: C7 1.273, C15 1.453
C21: H12 1.080, C16 1.392, C24 1.389
C22: H4 1.082, C5 1.386, N14 1.336
C24: C5 1.393, C15 1.508, C21 1.389
C26: C11 1.387, C13 1.397, H23 1.080
C27: C6 1.386, H9 1.082, C19 1.397

Double bond: C7=N20
Triple bond: N1#C3
Aromatic bonds: C5:C22, C5:C24, C6:C13, C6:C27, C11:C19, C11:C26, C13:C26, N14:C16, N14:C22, C16:C21, C19:C27, C21:C24

C7=N20 Z: C19 and C15 on the same side

SMILES: N#Cc1ccc(/C=N\Cc2ccncc2)cc1

Atoms in the order of the SMILES: N1, C3, C13, C6, C27, C19, C7, N20, C15, C24, C21, C16, N14, C22, C5, C11, C26

---

atom x y z
H1 -0.372 0.127 -1.558
H2 -2.457 -0.095 0.134
H3 2.809 -3.501 2.023
O4 1.357 2.112 -1.001
C5 1.051 -2.361 1.601
C6 2.526 -2.634 1.436
H7 3.096 -1.764 1.763
H8 2.763 -2.800 0.384
H9 1.175 -0.724 0.135
H10 -2.737 2.404 -3.233
C11 -0.805 0.801 -0.811
H12 -1.420 -1.589 1.534
C13 -2.017 1.725 -2.797
H14 -1.458 1.089 -3.469
O15 0.264 2.194 1.080
H16 -0.462 1.784 1.559
C17 -1.818 1.683 -1.481
B18 0.334 1.734 -0.195
H19 -2.389 2.336 -0.828
C20 -0.811 -0.979 0.877
O21 0.368 -3.020 2.368
N22 -1.467 0.038 0.246
C23 0.505 -1.264 0.790
H24 1.964 2.710 -0.557

Bonds of each atom but hydrogen, with their lengths:
O4: B18 1.356, H24 0.961
C5: C6 1.509, O21 1.220, C23 1.469
C6: H3 1.085, C5 1.509, H7 1.090, H8 1.091
C11: H1 1.095, C17 1.501, B18 1.596, N22 1.462
C13: H10 1.081, H14 1.081, C17 1.332
O15: H16 0.962, B18 1.357
C17: C11 1.501, C13 1.332, H19 1.086
B18: O4 1.356, C11 1.596, O15 1.357
C20: H12 1.084, N22 1.365, C23 1.349
O21: C5 1.220
N22: H2 1.005, C11 1.462, C20 1.365
C23: C5 1.469, H9 1.081, C20 1.349

Double bonds: C5=O21, C13=C17, C20=C23

C11 [C@H]: H1, N22, B18 anticlockwise seen from C17
C20=C23 E: N22 and C5 on opposite sides

SMILES: C=C[C@H](N/C=C/C(C)=O)B(O)O

Atoms in the order of the SMILES: C13, C17, C11, N22, C20, C23, C5, C6, O21, B18, O15, O4

---

atom x y z
H1 -1.544 0.893 -4.328
C2 -0.325 -0.259 1.017
H3 -0.280 -1.879 2.405
H4 -0.822 2.228 -3.386
H5 -1.892 -1.541 1.742
H6 3.538 -2.088 2.424
C7 -0.813 1.157 -3.572
C8 1.980 -0.559 1.813
H9 0.185 0.856 -3.878
H10 -1.172 -0.476 2.963
C11 -0.906 -0.143 -0.187
C12 -0.400 0.634 -1.335
H13 -1.835 -0.664 -0.374
O14 -1.208 0.445 -2.396
C15 2.803 -1.377 2.140
H16 0.764 1.080 2.250
O17 0.575 1.347 -1.381
C18 0.968 0.416 1.406
C19 -0.963 -1.092 2.086
H20 1.344 1.021 0.587

Bonds of each atom but hydrogen, with their lengths:
C2: C11 1.342, C18 1.510, C19 1.498
C7: H1 1.084, H4 1.087, H9 1.086, O14 1.430
C8: C15 1.206, C18 1.463
C11: C2 1.342, C12 1.476, H13 1.081
C12: C11 1.476, O14 1.347, O17 1.209
O14: C7 1.430, C12 1.347
C15: H6 1.061, C8 1.206
O17: C12 1.209
C18: C2 1.510, C8 1.463, H16 1.093, H20 1.085
C19: C2 1.498, H3 1.090, H5 1.088, H10 1.092

Double bonds: C2=C11, C12=O17
Triple bond: C8#C15

C2=C11 Z: C18 and C12 on the same side

SMILES: C#CC/C(C)=C\C(=O)OC

Atoms in the order of the SMILES: C15, C8, C18, C2, C19, C11, C12, O17, O14, C7

---

atom x y z
C1 -0.129 3.057 0.506
C2 0.996 -0.542 -0.169
C3 1.849 0.344 0.608
C4 -2.089 1.692 1.937
C5 -0.793 1.202 1.901
H6 0.890 -3.546 -3.519
H7 -0.305 -2.384 -1.672
H8 0.245 -4.798 -1.435
H9 -0.039 -0.268 -0.326
H10 -1.679 4.450 0.004
C11 1.450 -3.358 -2.616
C12 -2.413 2.861 1.247
C13 0.732 -2.632 -1.500
H14 2.493 -3.120 -2.763
H15 2.535 -1.917 -0.517
H16 -2.854 1.173 2.496
H17 2.892 0.049 0.688
N18 1.528 1.439 1.188
C19 0.193 1.875 1.177
N20 -4.838 3.773 1.306
H21 -0.533 0.302 2.441
C22 1.490 -1.674 -0.694
C23 1.067 -4.102 -1.380
H24 0.647 3.584 -0.029
C25 -1.426 3.541 0.529
C26 -3.753 3.366 1.280
H27 1.850 -4.370 -0.686

Bonds of each atom but hydrogen, with their lengths:
C1: C19 1.397, H24 1.080, C25 1.385
C2: C3 1.455, H9 1.082, C22 1.342
C3: C2 1.455, H17 1.087, N18 1.280
C4: C5 1.386, C12 1.396, H16 1.080
C5: C4 1.386, C19 1.396, H21 1.081
C11: H6 1.079, C13 1.513, H14 1.080, C23 1.493
C12: C4 1.396, C25 1.397, C26 1.432
C13: H7 1.080, C11 1.513, C22 1.464, C23 1.512
N18: C3 1.280, C19 1.404
C19: C1 1.397, C5 1.396, N18 1.404
N20: C26 1.159
C22: C2 1.342, C13 1.464, H15 1.087
C23: H8 1.078, C11 1.493, C13 1.512, H27 1.080
C25: C1 1.385, H10 1.080, C12 1.397
C26: C12 1.432, N20 1.159

Double bonds: C2=C22, C3=N18
Triple bond: N20#C26
Aromatic bonds: C1:C19, C1:C25, C4:C5, C4:C12, C5:C19, C12:C25

N18=C3 Z: C19 and C2 on the same side
C2=C22 E: C3 and C13 on opposite sides

SMILES: N#Cc1ccc(/N=C\C=C\C2CC2)cc1

Atoms in the order of the SMILES: N20, C26, C12, C4, C5, C19, N18, C3, C2, C22, C13, C11, C23, C1, C25

---

atom x y z
H1 -2.495 -2.717 3.157
C2 -0.138 -0.261 -2.369
C3 2.730 1.861 -0.816
C4 0.670 1.116 0.402
C5 -1.781 -1.552 1.363
C6 -0.904 -1.398 -1.762
H7 -0.336 -2.158 -1.246
C8 -0.793 -0.613 1.292
H9 2.925 0.880 -1.248
H10 0.935 -0.278 -2.259
H11 -1.789 -1.750 -2.270
O12 -0.236 -0.441 2.527
H13 -0.496 0.164 -3.295
H14 1.076 1.192 1.405
C15 -0.952 -0.031 -1.126
H16 3.269 1.920 0.129
H17 0.699 2.000 -1.546
C18 -1.838 -1.983 2.727
H19 3.138 2.616 -1.486
C20 -0.290 0.198 0.191
H21 -0.547 -1.261 4.399
H22 -1.882 0.506 -1.267
C23 1.232 2.074 -0.600
H24 1.074 3.088 -0.226
C25 -0.882 -1.281 3.379
H26 -2.388 -1.890 0.544

Bonds of each atom but hydrogen, with their lengths:
C2: C6 1.499, H10 1.079, H13 1.080, C15 1.504
C3: H9 1.089, H16 1.090, H19 1.089, C23 1.528
C4: H14 1.085, C20 1.345, C23 1.496
C5: C8 1.365, C18 1.432, H26 1.074
C6: C2 1.499, H7 1.080, H11 1.079, C15 1.508
C8: C5 1.365, O12 1.366, C20 1.457
O12: C8 1.366, C25 1.360
C15: C2 1.504, C6 1.508, C20 1.492, H22 1.083
C18: H1 1.075, C5 1.432, C25 1.353
C20: C4 1.345, C8 1.457, C15 1.492
C23: C3 1.528, C4 1.496, H17 1.088, H24 1.092
C25: O12 1.360, C18 1.353, H21 1.074

Double bond: C4=C20
Aromatic bonds: C5:C8, C5:C18, C8:O12, O12:C25, C18:C25

C4=C20 E: C23 and C8 on opposite sides

SMILES: CC/C=C(/c1ccco1)C1CC1

Atoms in the order of the SMILES: C3, C23, C4, C20, C8, C5, C18, C25, O12, C15, C2, C6